**Conformers (calculated, gas phase, atoms numbered as in the SMILES, hydrogens last, from a machine-learned potential, ±0.1 kcal/mol)**

CN(CCCl)C(=O)C[C@@H]1CO1

conformer: shape | relative energy (kcal/mol)
1: C1-N2-C3-C4 110°; N2-C3-C4-Cl5 -63°; C1-N2-C6-O7 173°; N2-C6-C8-C9 88°; C6-C8-C9-C10 26° | 0.00
2: C1-N2-C3-C4 -97°; N2-C3-C4-Cl5 63°; C1-N2-C6-O7 175°; N2-C6-C8-C9 176°; C6-C8-C9-C10 -97° | 0.29
3: C1-N2-C3-C4 97°; N2-C3-C4-Cl5 -64°; C1-N2-C6-O7 -174°; N2-C6-C8-C9 -179°; C6-C8-C9-C10 -94° | 0.36
4: C1-N2-C3-C4 -88°; N2-C3-C4-Cl5 176°; C1-N2-C6-O7 167°; N2-C6-C8-C9 90°; C6-C8-C9-C10 31° | 0.38
5: C1-N2-C3-C4 104°; N2-C3-C4-Cl5 -177°; C1-N2-C6-O7 175°; N2-C6-C8-C9 86°; C6-C8-C9-C10 26° | 0.97

O=C(CC(F)(F)F)OCCc1ccccc1

1: O1-C2-C3-C4 -99°; C2-C3-C4-F5 175°; O1-C2-O8-C9 2°; C2-O8-C9-C10 81°; O8-C9-C10-C11 178° | 0.00
2: O1-C2-C3-C4 -5°; C2-C3-C4-F5 62°; O1-C2-O8-C9 4°; C2-O8-C9-C10 72°; O8-C9-C10-C11 48° | 0.01
3: O1-C2-C3-C4 -77°; C2-C3-C4-F5 65°; O1-C2-O8-C9 3°; C2-O8-C9-C10 82°; O8-C9-C10-C11 179° | 0.07
4: O1-C2-C3-C4 -52°; C2-C3-C4-F5 -55°; O1-C2-O8-C9 1°; C2-O8-C9-C10 80°; O8-C9-C10-C11 59° | 0.16
5: O1-C2-C3-C4 90°; C2-C3-C4-F5 60°; O1-C2-O8-C9 -1°; C2-O8-C9-C10 83°; O8-C9-C10-C11 178° | 0.25

CN(CCO)c1cnns1

1: C1-N2-C3-C4 82°; N2-C3-C4-O5 -65°; C3-C4-O5-H18 174°; C1-N2-C6-C7 7° | 0.00
2: C1-N2-C3-C4 121°; N2-C3-C4-O5 -60°; C3-C4-O5-H18 65°; C1-N2-C6-C7 166° | 0.64
3: C1-N2-C3-C4 -84°; N2-C3-C4-O5 -61°; C3-C4-O5-H18 53°; C1-N2-C6-C7 8° | 0.74
4: C1-N2-C3-C4 79°; N2-C3-C4-O5 -64°; C3-C4-O5-H18 -77°; C1-N2-C6-C7 9° | 1.18
5: C1-N2-C3-C4 -78°; N2-C3-C4-O5 -179°; C3-C4-O5-H18 177°; C1-N2-C6-C7 168° | 1.57